Calculated bond lengths and angles (isolated molecules, atoms numbered as in the SMILES, hydrogens last)

OB(O)c1n[nH]c(OCc2ccccc2)c1C(F)(F)F:

bond     length (Å)
O1-B2    1.354
B2-O3    1.355
B2-C4    1.580
C4:N5    1.337
N5:N6    1.340
N6:C7    1.346
C7-O8    1.340
O8-C9    1.454
C9-C10   1.496
C10:C11  1.396
C11:C12  1.389
C12:C13  1.393
C13:C14  1.390
C14:C15  1.392
C7:C16   1.382
C16-C17  1.478
C17-F18  1.347
C17-F19  1.346
C17-F20  1.334
C16:C4   1.423
C15:C10  1.393

angle       value (degrees)
O1-B2-O3    117.3
O1-B2-C4    125.2
O3-B2-C4    117.5
B2-C4-N5    115.2
B2-C4-C16   135.3
N5-C4-C16   109.5
C4-N5-N6    105.9
N5-N6-C7    112.9
N6-C7-O8    120.1
N6-C7-C16   106.1
O8-C7-C16   133.8
C7-O8-C9    114.2
O8-C9-C10   111.1
C9-C10-C11  120.0

CC(=O)N[C@@H]1NC[C@@]2(C(=O)OC/C=N/O)C[C@@]2(C)S1:

bond     length (Å)
C1-C2    1.506
C2=O3    1.223
C2-N4    1.358
N4-C5    1.442
C5-N6    1.432
N6-C7    1.459
C7-C8    1.519
C8-C9    1.490
C9=O10   1.204
C9-O11   1.349
O11-C12  1.437
C12-C13  1.488
C13=N14  1.272
N14-O15  1.399
C8-C16   1.499
C16-C17  1.503
C17-C18  1.509
C17-S19  1.788
S19-C5   1.880
C17-C8   1.534

angle      value (degrees)
C1-C2-O3   122.0
C1-C2-N4   115.6
O3-C2-N4   122.5
C2-N4-C5   124.3
N4-C5-N6   110.5
N4-C5-S19  112.6
N6-C5-S19  115.6
C5-N6-C7   113.4
N6-C7-C8   111.8
C7-C8-C9   115.8
C7-C8-C16  121.8
C7-C8-C17  116.3
C9-C8-C16  117.2
C9-C8-C17  113.5

COc1ncccc1[SiH3]:

bond    length (Å)
C1-O2   1.426
O2-C3   1.348
C3:N4   1.318
N4:C5   1.344
C5:C6   1.380
C6:C7   1.397
C7:C8   1.386
C8-Si9  1.862
C8:C3   1.410

angle      value (degrees)
C1-O2-C3   116.7
O2-C3-N4   119.2
O2-C3-C8   115.2
N4-C3-C8   125.6
C3-N4-C5   116.7
N4-C5-C6   123.6
C5-C6-C7   118.1
C6-C7-C8   120.2
C7-C8-Si9  123.4
C7-C8-C3   115.8
Si9-C8-C3  120.8

C#CCCO[SiH2]C#N:

bond    length (Å)
C1#C2   1.205
C2-C3   1.460
C3-C4   1.519
C4-O5   1.425
O5-Si6  1.620
Si6-C7  1.856
C7#N8   1.160

angle      value (degrees)
C1-C2-C3   178.0
C2-C3-C4   111.0
C3-C4-O5   107.8
C4-O5-Si6  123.3
O5-Si6-C7  109.2
Si6-C7-N8  178.8

CC(=O)O/C=C(\C)S(C)(=O)=O:

bond    length (Å)
C1-C2   1.494
C2=O3   1.195
C2-O4   1.377
O4-C5   1.368
C5=C6   1.333
C6-C7   1.495
C6-S8   1.758
S8-C9   1.767
S8=O10  1.433
S8=O11  1.434

angle       value (degrees)
C1-C2-O3    127.0
C1-C2-O4    109.7
O3-C2-O4    123.3
C2-O4-C5    116.7
O4-C5-C6    119.5
C5-C6-C7    126.6
C5-C6-S8    115.6
C7-C6-S8    117.8
C6-S8-C9    103.6
C6-S8-O10   109.1
C6-S8-O11   107.3
C9-S8-O10   107.6
C9-S8-O11   107.5
O10-S8-O11  120.5

C1C[C@@H]2CNCO[C@H]2CO1:

bond    length (Å)
C1-C2   1.519
C2-C3   1.523
C3-C4   1.532
C4-N5   1.464
N5-C6   1.441
C6-O7   1.417
O7-C8   1.422
C8-C9   1.517
C9-O10  1.415
O10-C1  1.417
C8-C3   1.522

angle      value (degrees)
C2-C1-O10  111.4
C1-C2-C3   110.0
C2-C3-C4   113.8
C2-C3-C8   109.1
C4-C3-C8   109.7
C3-C4-N5   108.1
C4-N5-C6   111.4
N5-C6-O7   110.0
C6-O7-C8   112.6
O7-C8-C9   107.4
O7-C8-C3   111.5
C9-C8-C3   110.0
C8-C9-O10  110.8
C9-O10-C1  111.3